Computed electron affinities of radicals (isolated molecules, 298.15 K, from a machine-learned potential, ±0.5 kcal/mol)

| radical | anion | electron affinity (kcal/mol) |
| --- | --- | --- |
| C=CC1COC(C[NH])C1 | C=CC1COC(C[NH-])C1 | 22.1 |
| [CH2]C(=O)NC1CC(C=C)CO1 | C=CC1COC(NC([CH2-])=O)C1 | 41.8 |